Reaction enthalpies from bond strengths (calculated, gas phase, 298.15 K, bond dissociation enthalpies in kcal/mol, machine-learned potential, ±0.6 kcal/mol)

COC(=O)CC(C)P(C)(C)=O + CCl (chloromethane) → CP(C)(C)=O (trimethylphosphine oxide) + COC(=O)CC(C)Cl; broken P-C in COC(=O)CC(C)P(C)(C)=O 83.1, C-Cl in CCl (chloromethane) 83.6; formed P-C in CP(C)(C)=O (trimethylphosphine oxide) 86.6, C-Cl in COC(=O)CC(C)Cl 85.0; ΔH 166.7 - 171.6 = -4.9 kcal/mol

C=CCC=Cc1cccc(C(=O)OC)c1 + Br (hydrogen bromide) → CBr (bromomethane) + C=CCC=Cc1cccc(C(=O)O)c1; broken C-O in C=CCC=Cc1cccc(C(=O)OC)c1 87.4, Br-H in Br (hydrogen bromide) 87.2; formed C-Br in CBr (bromomethane) 70.2, O-H in C=CCC=Cc1cccc(C(=O)O)c1 109.3; ΔH 174.6 - 179.5 = -4.9 kcal/mol

CC(=O)OC1CC(c2ccccc2)OC1=O + S (hydrogen sulfide) → O=C1OC(c2ccccc2)CC1S + CC(=O)O (acetic acid); broken C-O in CC(=O)OC1CC(c2ccccc2)OC1=O 81.5, S-H in S (hydrogen sulfide) 90.9; formed C-S in O=C1OC(c2ccccc2)CC1S 68.9, O-H in CC(=O)O (acetic acid) 109.3; ΔH 172.4 - 178.2 = -5.8 kcal/mol